Proton affinities, calculated (isolated molecules, 298.15 K, from a machine-learned potential, ±0.02 eV)

CC(=O)ON1CCC(Br)C1:

ion formed              atom  proton affinity (eV)
CC(=O)O[NH+]1CCC(Br)C1  N     9.583
CC(=[OH+])ON1CCC(Br)C1  O     9.043
CC(=O)[OH+]N1CCC(Br)C1  O     8.158

C=CC(OC=N)c1ccc(C#N)cc1:

ion formed                    atom  proton affinity (eV)
C=CC(OC=[NH2+])c1ccc(C#N)cc1  N     9.450
C=CC(OC=N)c1ccc(C#[NH+])cc1   N     8.587
C=CC([OH+]C=N)c1ccc(C#N)cc1   O     7.900